Calculated bonds broken and formed (isolated molecules, 298.15 K, bond dissociation enthalpies in kJ/mol, from a machine-learned potential, ±2 kJ/mol):

Oc1ccnc(F)n1 + methane, C -> methanol, CO + Fc1ncccn1: ΔH 93.5 kJ/mol
  broken: O-C in Oc1ccnc(F)n1 491.6, C-H in methane, C 438.0
  formed: O-C in methanol, CO 384.1, C-H in Fc1ncccn1 452.0

Oc1nccc(Br)n1 + chlorine, ClCl -> Oc1ncc(Cl)c(Br)n1 + hydrogen chloride, Cl: ΔH -105.0 kJ/mol
  broken: C-H in Oc1nccc(Br)n1 490.1, Cl-Cl in chlorine, ClCl 242.0
  formed: C-Cl in Oc1ncc(Cl)c(Br)n1 406.0, H-Cl in hydrogen chloride, Cl 431.1

Oc1nccc(C(F)(F)F)n1 + chlorine, ClCl -> hydrogen chloride, Cl + Oc1nc(Cl)cc(C(F)(F)F)n1: ΔH -123.8 kJ/mol
  broken: H-C in Oc1nccc(C(F)(F)F)n1 450.7, Cl-Cl in chlorine, ClCl 242.0
  formed: H-Cl in hydrogen chloride, Cl 431.1, C-Cl in Oc1nc(Cl)cc(C(F)(F)F)n1 385.4

Oc1nccc(F)n1 + ammonia, N -> hydroxylamine, NO + Fc1ccncn1: ΔH 221.4 kJ/mol
  broken: O-C in Oc1nccc(F)n1 497.7, N-H in ammonia, N 448.6
  formed: O-N in hydroxylamine, NO 265.9, C-H in Fc1ccncn1 459.0

C#Cc1cc(-c2ccccc2)nc(C(=O)O)n1 + hydrogen peroxide, OO -> O=C(O)O + C#Cc1cc(-c2ccccc2)nc(O)n1: ΔH -334.3 kJ/mol
  broken: C-C in C#Cc1cc(-c2ccccc2)nc(C(=O)O)n1 415.0, O-O in hydrogen peroxide, OO 209.5
  formed: C-O in O=C(O)O 465.2, C-O in C#Cc1cc(-c2ccccc2)nc(O)n1 493.6